## Conformers (computed, gas phase, atoms numbered as in the SMILES, hydrogens last, ±0.4 kJ/mol)

### c1ccc([C@H]2CC[C@H]2C2CC2)cc1

| conformer | shape | relative energy (kJ/mol) |
| --- | --- | --- |
| 1 | C3-C4-C5-C6 -16°; C7-C8-C9-C10 -165° | 0.00 |
| 2 | C3-C4-C5-C6 3°; C7-C8-C9-C10 -164° | 0.44 |
| 3 | C3-C4-C5-C6 -172°; C7-C8-C9-C10 -54° | 2.72 |
| 4 | C3-C4-C5-C6 169°; C7-C8-C9-C10 -41° | 3.87 |
| 5 | C3-C4-C5-C6 4°; C7-C8-C9-C10 80° | 12.89 |

### c1ccc([C@H]2CC[C@@H]2C2CC2)cc1

| conformer | shape | relative energy (kJ/mol) |
| --- | --- | --- |
| 1 | C3-C4-C5-C6 -49°; C7-C8-C9-C10 165° | 0.00 |
| 2 | C3-C4-C5-C6 22°; C7-C8-C9-C10 154° | 1.48 |
| 3 | C3-C4-C5-C6 -54°; C7-C8-C9-C10 -70° | 2.19 |
| 4 | C3-C4-C5-C6 -50°; C7-C8-C9-C10 -36° | 2.20 |
| 5 | C3-C4-C5-C6 -123°; C7-C8-C9-C10 -65° | 3.62 |